Conformers, computed (isolated molecules, atoms numbered as in the SMILES, hydrogens last, machine-learned potential, ±0.004 eV)

CN(C)[C@H]1CCC[C@@H](C(F)(F)F)C1

conformer: shape | energy above the lowest (eV)
1: C1-N2-C4-C5 -72°; C7-C8-C9-F10 62°; N2 on C4 equatorial; C9 on C8 equatorial | 0.000
2: C1-N2-C4-C5 73°; C7-C8-C9-F10 62°; N2 on C4 equatorial; C9 on C8 equatorial | 0.005
3: C1-N2-C4-C5 172°; C7-C8-C9-F10 169°; N2 on C4 axial; C9 on C8 axial | 0.208
4: C1-N2-C4-C5 57°; C7-C8-C9-F10 178° | 0.233
5: C1-N2-C4-C5 157°; C7-C8-C9-F10 178° | 0.240

CN(C)[C@H]1CCC[C@@H](C(N)=O)C1

1: C1-N2-C4-C5 -56°; C7-C8-C9-N10 -124°; C8-C9-N10-H27 -175°; N2 on C4 equatorial; C9 on C8 equatorial | 0.000
2: C1-N2-C4-C5 162°; C7-C8-C9-N10 -116°; C8-C9-N10-H27 0°; N2 on C4 equatorial; C9 on C8 equatorial | 0.002
3: C1-N2-C4-C5 -73°; C7-C8-C9-N10 -121°; C8-C9-N10-H27 -178°; N2 on C4 equatorial; C9 on C8 equatorial | 0.002
4: C1-N2-C4-C5 -53°; C7-C8-C9-N10 64°; C8-C9-N10-H27 10°; N2 on C4 equatorial; C9 on C8 equatorial | 0.067

CN(C)[C@H]1CCC[C@H](CN)C1

1: C1-N2-C4-C5 -180°; C7-C8-C9-N10 174°; C8-C9-N10-H28 -55°; N2 on C4 axial; C9 on C8 equatorial | 0.000
2: C1-N2-C4-C5 161°; C7-C8-C9-N10 177°; C8-C9-N10-H28 -64°; N2 on C4 equatorial; C9 on C8 axial | 0.065
3: C1-N2-C4-C5 57°; C7-C8-C9-N10 61°; C8-C9-N10-H28 -177°; N2 on C4 equatorial; C9 on C8 axial | 0.071
4: C1-N2-C4-C5 -53°; C7-C8-C9-N10 175°; C8-C9-N10-H28 -65°; N2 on C4 equatorial; C9 on C8 axial | 0.086
5: C1-N2-C4-C5 56°; C7-C8-C9-N10 -63°; C8-C9-N10-H28 -72°; N2 on C4 equatorial; C9 on C8 axial | 0.188

CN(C)[C@H]1CCC[C@H](N(C)C)C1

1: C1-N2-C4-C5 71°; C7-C8-N9-C10 -177°; N2 on C4 equatorial; N9 on C8 axial | 0.000
2: C1-N2-C4-C5 -54°; C7-C8-N9-C10 60°; N2 on C4 axial; N9 on C8 equatorial | 0.209
3: C1-N2-C4-C5 -69°; C7-C8-N9-C10 -77°; N2 on C4 equatorial; N9 on C8 axial | 0.214
4: C1-N2-C4-C5 179°; C7-C8-N9-C10 -76°; N2 on C4 equatorial; N9 on C8 axial | 0.218
5: C1-N2-C4-C5 59°; C7-C8-N9-C10 59° | 0.219

CN(C)[C@H]1CCC[C@H](N)C1

1: C1-N2-C4-C5 74°; C7-C8-N9-H25 62°; N2 on C4 equatorial; N9 on C8 axial | 0.000
2: C1-N2-C4-C5 72°; C7-C8-N9-H25 180°; N2 on C4 equatorial; N9 on C8 axial | 0.043
3: C1-N2-C4-C5 -179°; C7-C8-N9-H25 58°; N2 on C4 equatorial; N9 on C8 axial | 0.043
4: C1-N2-C4-C5 72°; C7-C8-N9-H25 -60°; N2 on C4 axial; N9 on C8 equatorial | 0.188
5: C1-N2-C4-C5 178°; C7-C8-N9-H25 65° | 0.217

CN(C)[C@H]1CCC[C@@H](N)C1

1: C1-N2-C4-C5 -55°; C7-C8-N9-H25 -179°; N2 on C4 equatorial; N9 on C8 equatorial | 0.000
2: C1-N2-C4-C5 -72°; C7-C8-N9-H25 -60°; N2 on C4 equatorial; N9 on C8 equatorial | 0.002
3: C1-N2-C4-C5 72°; C7-C8-N9-H25 180°; N2 on C4 equatorial; N9 on C8 equatorial | 0.011
4: C1-N2-C4-C5 161°; C7-C8-N9-H25 62°; N2 on C4 equatorial; N9 on C8 equatorial | 0.013
5: C1-N2-C4-C5 179°; C7-C8-N9-H25 173° | 0.239